**Calculated bond strengths (gas phase, 298.15 K, some bonds left out, from a machine-learned potential, ±2 kJ/mol)**

CC(=O)NN1CCN(S(C)(=O)=O)CC1

bond: radicals formed | bond dissociation enthalpy (kJ/mol)
- N-N: CC([NH])=O + CS(=O)(=O)N1CC[N]CC1 | 302.9
- N-S: CC(=O)NN1CC[N]CC1 + C[S](=O)=O | 303.1
- C-S: CC(=O)NN1CCN([S](=O)=O)CC1 + methyl radical, [CH3] | 310.0
- C-N: acetyl radical, C[C]=O + CS(=O)(=O)N1CCN([NH])CC1 | 318.8
- N-H: CC(=O)[N]N1CCN(S(C)(=O)=O)CC1 + hydrogen atom, [H] | 358.6
- C-C: methyl radical, [CH3] + CS(=O)(=O)N1CCN(N[C]=O)CC1 | 367.6
- C-H: CC(=O)NN1C[CH]N(S(C)(=O)=O)CC1 + hydrogen atom, [H] | 399.4
- C-H: CC(=O)NN1[CH]CN(S(C)(=O)=O)CC1 + hydrogen atom, [H] | 399.5
- C-H: [CH2]C(=O)NN1CCN(S(C)(=O)=O)CC1 + hydrogen atom, [H] | 415.2
- C-H: [CH2]S(=O)(=O)N1CCN(NC(C)=O)CC1 + hydrogen atom, [H] | 433.3

COC(=O)CCCO

- C-C: [CH2]C(=O)OC + [CH2]CO | 366.3
- C-C: [CH2]CC(=O)OC + [CH2]O | 367.8
- C-O: methyl radical, [CH3] + [O]C(=O)CCCO | 369.5
- C-H: COC(=O)CC[CH]O + hydrogen atom, [H] | 390.5
- C-H: COC(=O)[CH]CCO + hydrogen atom, [H] | 393.6
- C-C: CO[C]=O + [CH2]CCO | 398.9
- C-O: [CH2]CCC(=O)OC + hydroxyl radical, [OH] | 400.7
- C-H: COC(=O)C[CH]CO + hydrogen atom, [H] | 415.2
- C-H: [CH2]OC(=O)CCCO + hydrogen atom, [H] | 417.1
- C-O: methoxy radical, C[O] + O=[C]CCCO | 422.5
- O-H: COC(=O)CCC[O] + hydrogen atom, [H] | 440.0

COP(=O)(O)OCOC(C)=O

- C-O: methyl radical, [CH3] + CC(=O)OCOP([O])(=O)O | 384.9
- C-O: [CH2]OP(=O)(O)OC + CC([O])=O | 391.9
- C-O: COP([O])(=O)O + [CH2]OC(C)=O | 403.1
- C-C: COP(=O)(O)OCO[C]=O + methyl radical, [CH3] | 405.2
- C-H: [CH2]C(=O)OCOP(=O)(O)OC + hydrogen atom, [H] | 413.1
- C-O: COP(=O)(O)OC[O] + acetyl radical, C[C]=O | 413.3
- C-H: [CH2]OP(=O)(O)OCOC(C)=O + hydrogen atom, [H] | 418.7
- C-H: COP(=O)(O)O[CH]OC(C)=O + hydrogen atom, [H] | 423.5
- O-P: CO[P](=O)O + CC(=O)OC[O] | 470.2
- O-P: methoxy radical, C[O] + CC(=O)OCO[P](=O)O | 479.2
- O-H: COP([O])(=O)OCOC(C)=O + hydrogen atom, [H] | 491.2
- O-P: CO[P](=O)OCOC(C)=O + hydroxyl radical, [OH] | 530.5

CC(C)CNS(=O)(=O)c1cccc(CO)c1

- N-S: CC(C)C[NH] + O=[S](=O)c1cccc(CO)c1 | 309.8
- C-O: [CH2]c1cccc(S(=O)(=O)NCC(C)C)c1 + hydroxyl radical, [OH] | 339.0
- C-H: CC(C)CNS(=O)(=O)c1cccc([CH]O)c1 + hydrogen atom, [H] | 345.3
- C-C: isopropyl radical, C[CH]C + [CH2]NS(=O)(=O)c1cccc(CO)c1 | 351.9
- C-S: CC(C)CN[S](=O)=O + OCc1c[c]ccc1 | 352.0
- C-C: methyl radical, [CH3] + C[CH]CNS(=O)(=O)c1cccc(CO)c1 | 371.0
- C-N: [CH2]C(C)C + [NH]S(=O)(=O)c1cccc(CO)c1 | 376.5
- C-H: CC(C)[CH]NS(=O)(=O)c1cccc(CO)c1 + hydrogen atom, [H] | 393.3
- C-H: C[C](C)CNS(=O)(=O)c1cccc(CO)c1 + hydrogen atom, [H] | 405.0
- C-C: CC(C)CNS(=O)(=O)c1c[c]ccc1 + [CH2]O | 414.7
- C-H: [CH2]C(C)CNS(=O)(=O)c1cccc(CO)c1 + hydrogen atom, [H] | 426.7
- N-H: CC(C)C[N]S(=O)(=O)c1cccc(CO)c1 + hydrogen atom, [H] | 428.0
- O-H: CC(C)CNS(=O)(=O)c1cccc(C[O])c1 + hydrogen atom, [H] | 439.0
- C-H: CC(C)CNS(=O)(=O)c1cc[c]c(CO)c1 + hydrogen atom, [H] | 472.1
- C-H: CC(C)CNS(=O)(=O)c1c[c]cc(CO)c1 + hydrogen atom, [H] | 472.2
- C-H: CC(C)CNS(=O)(=O)c1[c]ccc(CO)c1 + hydrogen atom, [H] | 476.7
- C-H: CC(C)CNS(=O)(=O)c1[c]c(CO)ccc1 + hydrogen atom, [H] | 478.2

CC(=O)OCC(C)CCl

- C-Cl: [CH2]C(C)COC(C)=O + chlorine atom, [Cl] | 357.3
- C-C: [CH2]OC(C)=O + C[CH]CCl | 365.2
- C-C: C[CH]COC(C)=O + [CH2]Cl | 369.3
- C-C: CC(=O)OC[CH]CCl + methyl radical, [CH3] | 374.0
- C-O: CC([O])=O + [CH2]C(C)CCl | 374.8
- C-C: methyl radical, [CH3] + CC(CCl)CO[C]=O | 394.7
- C-H: C[C](CCl)COC(C)=O + hydrogen atom, [H] | 402.4
- C-H: CC(=O)O[CH]C(C)CCl + hydrogen atom, [H] | 411.6
- C-H: CC(=O)OCC(C)[CH]Cl + hydrogen atom, [H] | 411.8
- C-H: [CH2]C(=O)OCC(C)CCl + hydrogen atom, [H] | 412.3
- C-O: acetyl radical, C[C]=O + CC(C[O])CCl | 417.1
- C-H: [CH2]C(CCl)COC(C)=O + hydrogen atom, [H] | 428.3

O=[N+]([O-])CCc1cccc(Cc2ccccc2)c1

- C-N: O=[N+][O-] + [CH2]Cc1cccc(Cc2ccccc2)c1 | 265.4
- C-C: [CH2][N+](=O)[O-] + [CH2]c1cccc(Cc2ccccc2)c1 | 333.1
- C-H: O=[N+]([O-])CCc1cccc([CH]c2ccccc2)c1 + hydrogen atom, [H] | 346.5
- C-H: O=[N+]([O-])C[CH]c1cccc(Cc2ccccc2)c1 + hydrogen atom, [H] | 374.2
- C-C: [CH2]c1cccc(CC[N+](=O)[O-])c1 + phenyl radical, [c]1ccccc1 | 382.6
- C-C: O=[N+]([O-])CCc1c[c]ccc1 + benzyl radical, [CH2]c1ccccc1 | 383.7
- C-H: O=[N+]([O-])[CH]Cc1cccc(Cc2ccccc2)c1 + hydrogen atom, [H] | 407.5
- C-C: [CH2]C[N+](=O)[O-] + [c]1cccc(Cc2ccccc2)c1 | 439.6
- C-H: O=[N+]([O-])CCc1cccc(Cc2c[c]ccc2)c1 + hydrogen atom, [H] | 470.3
- C-H: O=[N+]([O-])CCc1cccc(Cc2[c]cccc2)c1 + hydrogen atom, [H] | 470.4
- C-H: O=[N+]([O-])CCc1c[c]cc(Cc2ccccc2)c1 + hydrogen atom, [H] | 471.2
- C-H: O=[N+]([O-])CCc1[c]ccc(Cc2ccccc2)c1 + hydrogen atom, [H] | 471.9
- C-H: O=[N+]([O-])CCc1cccc(Cc2cc[c]cc2)c1 + hydrogen atom, [H] | 471.9
- C-H: O=[N+]([O-])CCc1[c]c(Cc2ccccc2)ccc1 + hydrogen atom, [H] | 473.3
- C-H: O=[N+]([O-])CCc1cc[c]c(Cc2ccccc2)c1 + hydrogen atom, [H] | 473.8

CC(C)Nc1nnon1

- C-C: methyl radical, [CH3] + C[CH]Nc1nnon1 | 353.7
- C-H: C[C](C)Nc1nnon1 + hydrogen atom, [H] | 397.7
- C-H: [CH2]C(C)Nc1nnon1 + hydrogen atom, [H] | 426.1
- C-N: CC(C)[NH] + [c]1nnon1 | 483.3

C=CCNC(=O)c1cccc(C(C)=O)c1

- C-H: C=C[CH]NC(=O)c1cccc(C(C)=O)c1 + hydrogen atom, [H] | 332.3
- C-N: allyl radical, [CH2]C=C + CC(=O)c1cccc(C([NH])=O)c1 | 334.6
- C-C: C=CCNC(=O)c1cccc([C]=O)c1 + methyl radical, [CH3] | 358.1
- C-C: vinyl radical, [CH]=C + [CH2]NC(=O)c1cccc(C(C)=O)c1 | 390.2
- C-H: [CH2]C(=O)c1cccc(C(=O)NCC=C)c1 + hydrogen atom, [H] | 404.3
- C-N: C=CC[NH] + CC(=O)c1cccc([C]=O)c1 | 406.6
- C-C: C=CCNC(=O)c1c[c]ccc1 + acetyl radical, C[C]=O | 411.2
- C-C: C=CCN[C]=O + CC(=O)c1c[c]ccc1 | 424.7
- N-H: C=CC[N]C(=O)c1cccc(C(C)=O)c1 + hydrogen atom, [H] | 445.7
- C-H: C=[C]CNC(=O)c1cccc(C(C)=O)c1 + hydrogen atom, [H] | 458.1
- C-H: C=CCNC(=O)c1[c]c(C(C)=O)ccc1 + hydrogen atom, [H] | 462.8
- C-H: [CH]=CCNC(=O)c1cccc(C(C)=O)c1 + hydrogen atom, [H] | 464.8
- C-H: C=CCNC(=O)c1[c]ccc(C(C)=O)c1 + hydrogen atom, [H] | 464.8
- C-H: C=CCNC(=O)c1cc[c]c(C(C)=O)c1 + hydrogen atom, [H] | 468.9
- C-H: C=CCNC(=O)c1c[c]cc(C(C)=O)c1 + hydrogen atom, [H] | 472.8